Reaction enthalpies from bond strengths (calculated, isolated molecules, 298.15 K, bond dissociation enthalpies in kcal/mol, machine-learned potential, ±0.5 kcal/mol):

COC(=O)c1cccs1 + OO -> O=C(O)c1cccs1 + COO: ΔH -2.7 kcal/mol
  broken: C-O in COC(=O)c1cccs1 99.3, O-O in OO 50.1
  formed: C-O in O=C(O)c1cccs1 108.0, O-O in COO 44.1